Calculated positions (Å) and forces (kcal/mol/Å, ±0.2), distorted molecules. Atoms in the order of the SMILES, hydrogens last

CS[C@@H]1C[C@H]1c1ccc(F)cc1:

Energy above the relaxed shape: 83.5 kcal/mol

atom x y z Fx Fy Fz
C1 0.804 1.997 2.684 -37.4 55.3 59.0
S2 2.190 2.109 1.671 14.2 -44.3 -59.4
C3 1.734 0.627 0.550 30.0 130.4 17.0
C4 1.927 0.777 -0.883 181.5 12.0 -121.4
C5 0.686 0.833 -0.428 -189.4 -33.4 29.3
C6 -0.272 -0.390 -0.693 -13.2 53.8 15.9
C7 -1.081 -0.824 0.419 -3.0 10.9 -38.6
C8 -2.055 -1.787 0.109 -37.2 -22.3 42.3
C9 -2.317 -2.313 -1.178 180.7 140.1 4.9
F10 -2.985 -3.260 -1.505 -140.0 -150.3 -8.4
C11 -1.445 -1.960 -2.220 54.5 144.0 109.7
C12 -0.517 -0.794 -2.029 -67.8 -94.9 104.1
H13 0.964 2.942 3.431 -15.6 -53.2 -34.2
H14 0.824 1.076 3.277 -5.2 6.4 -0.5
H15 -0.199 2.139 2.175 28.5 -4.5 10.8
H16 1.729 -0.255 0.965 13.0 -102.3 53.1
H17 2.381 1.720 -1.322 -8.5 -27.3 22.1
H18 2.224 -0.075 -1.516 1.0 5.5 14.5
H19 0.266 1.801 -0.392 -23.8 16.4 -1.3
H20 -1.053 -0.263 1.414 4.0 -30.0 -34.0
H21 -2.671 -2.211 0.948 11.4 12.9 -19.9
H22 -1.529 -2.256 -3.147 -17.5 -47.9 -103.4
H23 0.127 -0.452 -2.721 39.9 22.7 -61.6

CO[C@@H]1O[C@@H]1CN:

Energy above the relaxed shape: 32.0 kcal/mol

atom x y z Fx Fy Fz
C1 -0.435 1.247 -2.086 -65.0 57.8 -25.1
O2 0.093 0.845 -0.899 -15.4 2.3 45.9
C3 0.289 -0.482 -0.877 -39.7 -56.2 68.4
O4 -0.870 -1.432 -0.789 59.8 50.3 30.6
C5 0.198 -1.208 0.446 -27.9 -44.0 -94.4
C6 -0.365 -0.637 1.672 42.0 66.4 -43.5
N7 0.850 -0.036 2.292 13.3 48.7 6.2
H8 0.212 1.003 -2.878 17.3 -5.1 -29.6
H9 -1.490 0.951 -2.337 22.6 -18.0 13.0
H10 -0.613 2.340 -2.026 18.7 -8.8 -2.2
H11 1.013 -0.743 -1.577 26.3 -23.6 -28.7
H12 0.676 -2.186 0.473 9.3 12.0 6.2
H13 -0.934 0.207 1.229 -24.4 -19.8 27.3
H14 -0.760 -1.399 2.301 -18.7 -0.8 10.1
H15 0.598 0.282 3.225 2.4 -5.2 1.4
H16 1.130 0.910 1.827 -20.6 -55.9 14.3

CN(C)COCCCO:

Energy above the relaxed shape: 12.7 kcal/mol

atom x y z Fx Fy Fz
C1 -0.511 -0.778 2.474 -30.0 32.9 -53.3
N2 -0.139 -0.677 1.025 2.8 -17.1 21.2
C3 -0.257 -1.995 0.408 -14.2 3.5 -18.3
C4 1.246 -0.225 0.883 -51.2 63.0 16.4
O5 1.455 0.279 -0.375 -1.0 19.1 -33.2
C6 0.850 1.590 -0.633 44.4 -6.1 -7.3
C7 0.167 1.630 -1.991 22.9 -61.5 19.0
C8 -0.891 0.500 -2.067 -54.3 104.0 -22.3
O9 -1.838 0.589 -1.017 14.7 -8.8 14.6
H10 0.109 -1.434 3.003 22.0 -24.7 21.4
H11 -1.557 -1.102 2.489 6.5 -2.2 5.6
H12 -0.473 0.232 2.867 2.1 -0.1 7.4
H13 0.158 -1.945 -0.608 -7.8 0.2 5.3
H14 -1.314 -2.327 0.370 14.6 6.0 -0.5
H15 0.329 -2.729 0.934 6.3 -12.7 11.0
H16 1.963 -0.950 1.052 32.5 -41.8 7.6
H17 1.352 0.576 1.641 5.2 -5.9 -3.2
H18 1.684 2.328 -0.551 -12.5 -9.5 -6.1
H19 0.177 1.821 0.147 -22.4 2.4 19.6
H20 0.923 1.432 -2.755 -1.3 3.4 -1.8
H21 -0.236 2.582 -2.129 -19.2 33.4 -6.8
H22 -1.506 0.691 -2.979 14.8 -9.8 9.4
H23 -0.458 -0.407 -2.110 35.3 -70.7 -3.8
H24 -1.347 0.268 -0.231 -10.3 3.0 -1.9

COCCC(=O)O/N=C/S:

Energy above the relaxed shape: 4.8 kcal/mol

atom x y z Fx Fy Fz
C1 -2.148 0.419 -2.501 -11.4 10.6 31.0
O2 -1.111 -0.128 -1.743 2.5 -23.9 31.3
C3 -1.613 -0.947 -0.661 -22.5 10.5 -12.7
C4 -0.459 -1.354 0.199 2.9 -10.8 5.0
C5 0.071 -0.171 0.944 16.9 16.6 34.3
O6 -0.557 0.686 1.508 4.6 -15.4 -18.1
O7 1.467 -0.253 1.032 -30.9 -10.6 -17.0
N8 2.006 0.766 1.820 -15.1 0.7 10.9
C9 3.235 0.821 1.563 37.7 16.1 -4.6
S10 4.289 1.961 2.390 1.7 -11.4 -10.6
H11 -1.668 0.987 -3.263 0.6 12.2 -14.4
H12 -2.797 1.047 -1.849 8.8 -1.7 -12.2
H13 -2.775 -0.346 -2.911 -8.8 -13.3 -11.9
H14 -2.110 -1.861 -1.074 4.7 16.6 5.1
H15 -2.346 -0.363 -0.027 13.9 -12.5 -18.5
H16 -0.789 -2.117 0.945 5.5 14.0 -10.8
H17 0.330 -1.790 -0.407 1.0 -1.6 0.3
H18 3.727 0.246 0.783 -3.0 -3.8 2.2
H19 3.313 2.386 3.162 -9.2 7.7 10.6

Cc1cc(CC(=O)O)[nH]n1:

Energy above the relaxed shape: 25.7 kcal/mol

atom x y z Fx Fy Fz
C1 -1.785 2.758 -0.788 -39.5 -67.8 38.7
C2 -1.049 1.435 -0.650 -23.3 74.3 66.7
C3 -0.556 0.970 0.618 25.3 -52.8 -62.6
C4 0.053 -0.236 0.268 -16.9 -4.0 -46.4
C5 0.789 -1.280 1.091 -80.4 -30.1 -106.0
C6 1.709 -2.172 0.322 -12.7 31.2 18.4
O7 1.645 -2.395 -0.837 -5.2 -13.4 -50.2
O8 2.608 -2.677 1.113 32.0 -17.4 39.1
N9 -0.236 -0.403 -1.130 34.6 -1.5 114.5
N10 -0.821 0.637 -1.621 -24.3 4.2 -58.7
H11 -2.154 2.873 -1.734 -17.8 3.8 -60.6
H12 -2.702 2.781 -0.140 20.7 -4.5 -7.0
H13 -1.244 3.590 -0.565 43.0 49.1 18.5
H14 -0.523 1.392 1.567 -4.6 20.1 28.0
H15 0.014 -1.924 1.471 -5.0 -11.9 10.3
H16 1.193 -0.808 1.838 60.7 51.1 97.0
H17 3.204 -3.271 0.648 -1.7 -1.2 -7.9
H18 0.098 -1.160 -1.631 15.1 -29.2 -31.6

N#Cc1ccc(C(=O)C(=O)C(F)(F)F)cc1:

Energy above the relaxed shape: 94.7 kcal/mol

atom x y z Fx Fy Fz
N1 0.624 -0.921 5.275 0.7 0.0 1.8
C2 0.412 -0.739 4.152 -2.2 -0.4 -3.0
C3 0.148 -0.518 2.758 -32.3 -19.1 5.0
C4 1.067 0.194 1.987 2.7 13.3 -48.2
C5 0.811 0.411 0.640 -52.6 -26.8 -4.9
C6 -0.708 -0.240 -0.106 306.2 150.4 136.0
C7 -0.671 0.066 -1.374 -47.1 2.0 -121.7
O8 -1.599 -0.491 -1.920 -36.5 -13.1 -77.5
C9 0.158 1.020 -2.239 8.5 4.1 15.1
O10 0.583 2.072 -1.847 -2.1 -2.0 -2.7
C11 0.337 0.603 -3.720 -2.7 -2.8 -0.5
F12 0.618 -0.696 -3.797 0.4 0.4 0.2
F13 -0.764 0.849 -4.417 0.5 0.4 -0.2
F14 1.338 1.281 -4.260 -1.5 -0.4 2.2
C15 -1.272 -0.807 0.844 -148.9 -97.4 51.8
C16 -1.026 -1.019 2.188 32.1 9.2 30.1
H17 1.969 0.573 2.443 1.8 1.1 0.4
H18 1.520 0.971 0.051 -0.7 0.0 -2.8
H19 -2.167 -1.190 0.375 -26.2 -19.6 22.0
H20 -1.726 -1.568 2.799 -0.1 0.8 -3.2

CC(C)CC(=O)C(=O)C[C@@H]1CO1:

Energy above the relaxed shape: 98.5 kcal/mol

atom x y z Fx Fy Fz
C1 -2.150 2.514 -0.327 -145.4 -46.1 -8.5
C2 -0.801 2.050 -0.375 89.2 39.8 81.8
C3 -0.054 2.818 -1.464 31.8 -123.4 -43.5
C4 -0.640 0.539 -0.467 -79.7 72.5 -2.2
C5 0.629 0.095 -0.155 174.3 -42.3 74.0
O6 1.574 0.715 0.451 -76.1 -31.3 -48.8
C7 1.001 -1.440 -0.464 47.4 95.5 91.6
O8 0.453 -1.945 -1.335 -73.8 -71.7 -109.8
C9 2.078 -2.118 0.321 -70.6 -37.2 53.2
C10 1.290 -2.803 1.667 39.1 103.3 -75.9
C11 -0.031 -3.373 1.566 35.3 135.2 -155.3
O12 0.257 -1.877 2.023 -42.6 -61.9 -6.5
H13 -2.778 2.011 0.522 27.5 17.6 -28.1
H14 -2.381 3.575 -0.213 14.1 -1.1 -6.4
H15 -2.796 2.106 -1.308 38.5 27.7 47.9
H16 -0.229 2.410 0.800 -35.9 -23.6 -78.6
H17 1.048 2.516 -1.369 -32.7 9.9 -13.3
H18 -0.485 2.438 -2.539 25.3 29.2 55.9
H19 -0.094 3.814 -1.305 -11.3 72.7 2.0
H20 -1.357 0.076 0.202 -1.0 -7.2 11.4
H21 -1.042 0.312 -1.417 3.3 -22.4 -32.2
H22 2.805 -1.431 0.627 27.1 14.8 13.8
H23 2.373 -2.951 -0.242 24.1 -19.9 -21.8
H24 1.943 -2.791 2.487 21.6 -32.3 22.2
H25 -0.472 -3.417 0.451 19.3 -0.8 68.9
H26 -0.158 -4.039 2.235 -49.0 -97.0 108.1

CSCCCP(C)(C)=O:

Energy above the relaxed shape: 43.9 kcal/mol

atom x y z Fx Fy Fz
C1 -0.702 -2.941 -0.979 0.6 0.4 1.2
S2 -0.468 -1.917 -2.444 -1.3 3.9 5.1
C3 -1.512 -0.503 -2.016 3.9 12.6 -59.9
C4 -1.131 0.353 -0.905 -39.1 -138.1 154.6
C5 0.255 0.614 -0.546 34.0 37.5 -31.9
P6 0.821 0.556 1.165 -10.8 -4.2 5.8
C7 -0.081 1.856 2.030 0.4 0.4 -0.7
C8 2.527 1.130 1.116 -1.2 -0.3 -3.2
O9 0.649 -0.782 1.771 1.7 1.3 -0.7
H10 -0.212 -3.889 -1.188 0.2 -0.1 -0.5
H11 -1.761 -3.124 -0.807 0.2 0.2 0.0
H12 -0.249 -2.492 -0.096 -0.5 0.0 -0.1
H13 -2.556 -0.817 -2.037 2.6 4.9 7.5
H14 -1.362 0.208 -2.830 -5.8 -12.6 -26.1
H15 -1.401 -0.588 0.122 9.9 49.3 -48.7
H16 -1.879 0.973 -0.515 -19.9 37.8 -5.4
H17 0.390 1.612 -0.970 24.9 7.6 3.5
H18 0.908 -0.071 -1.093 1.1 0.6 -0.1
H19 0.264 1.898 3.062 0.0 0.0 0.0
H20 -1.141 1.608 2.030 -0.2 -0.4 -0.1
H21 0.065 2.827 1.558 0.0 -0.1 0.1
H22 3.122 0.414 0.553 0.4 -0.2 -0.1
H23 2.913 1.182 2.133 -1.1 -0.6 -0.1
H24 2.603 2.111 0.649 0.1 0.3 -0.2